Distorted molecules: computed positions (Å), relaxed positions (Å), forces (eV/Å, ±0.009) and work on the way back, half of force times distance (eV); atoms in the order of the SMILES, hydrogens last

## COC(=O)/C=C/N(C)CCl

atom  x (Å)   y (Å)   z (Å)   x0 (Å)  y0 (Å)  z0 (Å)  Fx (eV/Å)  Fy (eV/Å)  Fz (eV/Å)  work (eV)
C1    -0.659  1.694   3.666   -0.707  1.744   3.628   -3.268     2.314      -3.355     0.200
O2    0.050   1.332   2.497   0.075   1.251   2.538   0.522      -1.961     -0.074     0.084
C3    -0.643  0.547   1.572   -0.637  0.604   1.594   -1.354     3.319      2.028      0.113
O4    -1.870  0.486   1.639   -1.835  0.446   1.667   1.785      -0.966     -0.351     0.046
C5    0.288   0.209   0.549   0.231   0.144   0.509   -2.874     -3.198     -3.722     0.260
C6    -0.308  -0.512  -0.518  -0.334  -0.507  -0.523  5.328      1.404      1.082      -0.068
N7    0.418   -1.083  -1.612  0.321   -1.065  -1.589  -7.021     0.565      2.938      0.379
C8    1.695   -0.770  -1.779  1.739   -0.811  -1.742  6.839      -0.670     1.032      0.183
C9    -0.424  -1.300  -2.703  -0.419  -1.322  -2.759  1.143      -1.684     -2.469     0.091
Cl10  -0.597  0.147   -3.852  -0.608  0.147   -3.834  -0.122     -0.259     0.498      0.005
H11   -1.414  2.491   3.221   -1.424  2.482   3.276   1.000      -1.410     1.567      0.044
H12   -0.020  2.188   4.303   0.001   2.197   4.313   1.572      0.800      1.330      0.027
H13   -1.230  0.927   4.135   -1.244  0.932   4.109   -0.155     -0.796     0.131      -0.003
H14   1.307   0.431   0.573   1.287   0.350   0.580   1.202      0.298      0.375      -0.023
H15   -1.326  -0.593  -0.571  -1.410  -0.640  -0.521  -2.386     -0.457     0.029      0.112
H16   2.189   -1.419  -2.552  2.111   -1.390  -2.583  -0.632     0.758      0.387      0.030
H17   1.932   0.287   -1.971  1.938   0.247   -1.925  -0.174     -0.157     -0.071     0.001
H18   2.301   -1.093  -0.796  2.263   -1.123  -0.841  -1.225     0.896      -1.883     0.052
H19   -1.434  -1.702  -2.520  -1.427  -1.632  -2.514  0.617      0.599      0.421      0.024
H20   0.134   -2.042  -3.327  0.080   -2.056  -3.381  -0.792     0.604      0.110      0.014

Sum of the work: 1.572 eV. Energy above the relaxed shape: 1.587 eV

## C#CC[C@@H]1CC[C@@H](C=O)C1=O

atom  x (Å)   y (Å)   z (Å)   x0 (Å)  y0 (Å)  z0 (Å)  Fx (eV/Å)  Fy (eV/Å)  Fz (eV/Å)  work (eV)
C1    -2.094  -2.455  -1.132  -2.075  -2.461  -1.089  -1.519     -3.809     1.639      0.032
C2    -1.676  -1.435  -1.538  -1.633  -1.415  -1.493  0.773      3.183      -1.177     0.022
C3    -1.158  -0.136  -1.977  -1.075  -0.143  -1.946  5.153      -4.131     0.211      0.232
C4    -0.125  0.370   -0.965  -0.033  0.410   -0.975  3.112      2.142      -1.438     0.193
C5    1.160   -0.453  -0.627  1.144   -0.496  -0.619  -1.642     -2.308     -0.173     0.062
C6    1.624   -0.001  0.735   1.644   0.049   0.726   1.306      3.217      -0.092     0.094
C7    0.348   0.501   1.459   0.370   0.423   1.473   0.191      -2.939     0.411      0.120
C8    0.441   1.545   2.493   0.482   1.552   2.466   6.471      1.942      -0.768     0.150
O9    1.565   2.125   2.746   1.523   2.095   2.742   -4.013     -2.043     -0.532     0.116
C10   -0.682  0.798   0.335   -0.641  0.765   0.375   8.651      -4.093     -0.239     0.240
O11   -1.688  1.219   0.537   -1.735  1.239   0.555   -9.798     4.224      1.615      0.287
H12   -2.483  -3.388  -0.722  -2.483  -3.380  -0.747  0.393      0.903      -0.484     0.010
H13   -0.613  -0.282  -2.940  -0.627  -0.275  -2.931  -0.619     0.230      0.551      0.008
H14   -1.810  0.580   -2.044  -1.882  0.584   -2.044  -4.133     3.612      -0.665     0.156
H15   0.319   1.419   -1.337  0.350   1.354   -1.381  -1.014     -1.859     0.358      0.037
H16   0.748   -1.491  -0.390  0.783   -1.520  -0.499  0.702      0.763      -1.036     0.058
H17   1.960   -0.481  -1.419  1.917   -0.499  -1.383  -1.038     -0.016     0.848      0.038
H18   2.245   -0.719  1.268   2.256   -0.666  1.270   -0.374     -0.042     0.025      -0.003
H19   2.310   0.903   0.553   2.244   0.947   0.580   -0.890     -1.021     0.592      0.015
H20   -0.107  -0.426  1.999   -0.062  -0.433  2.003   0.375      1.345      -0.852     0.002
H21   -0.428  1.902   2.913   -0.470  1.872   2.918   -2.085     0.700      1.208      0.036

Sum of the work: 1.903 eV. Energy above the relaxed shape: 1.851 eV